## Isomers of C6H9NS2 (computed, gas phase, 298.15 K, ±0.018 eV)

| isomer | relative enthalpy (eV) |
| --- | --- |
| CSc1ccc(SC)[nH]1 | 0.000 |
| CSc1cscc1CN | 0.024 |
| CN(C)c1cscc1S | 0.365 |